# Electron affinities of radicals, calculated (isolated molecules, 298.15 K, ±0.6 kcal/mol)

radical,anion,electron affinity (kcal/mol)
[NH]c1ccc(C#[N+][O-])cc1,[NH-]c1ccc(C#[N+][O-])cc1,55.9
[CH2]C(=O)Oc1cc(C)cc(CC)c1,[CH2-]C(=O)Oc1cc(C)cc(CC)c1,49.5
[O]CC=CC1CC1CCl,[O-]CC=CC1CC1CCl,49.3
Cc1ccc(C([O])C=CC(=O)C2CCC2)cc1,Cc1ccc(C([O-])C=CC(=O)C2CCC2)cc1,64.0
Cc1ccc(C(O)C=CC(=O)[C]2CCC2)cc1,Cc1ccc(C(O)C=CC(=O)[C-]2CCC2)cc1,53.5
COC(=O)[C]1CC(C2CC2)CO1,COC(=O)[C-]1CC(C2CC2)CO1,23.5
[CH2]S(=O)(=O)c1cc(CC)nc(CN)c1,[CH2-]S(=O)(=O)c1cc(CC)nc(CN)c1,62.1
CCc1cc(S(C)(=O)=O)cc(C[NH])n1,CCc1cc(S(C)(=O)=O)cc(C[NH-])n1,35.3